## Reaction energies (calculated, isolated molecules, 298.15 K, ±0.7 kcal/mol)

| reaction | type | ΔH (kcal/mol) | ΔG (kcal/mol) |
| --- | --- | --- | --- |
| CC(=O)OCOCOCBr + ammonia, N → CC(=O)OCOCOCN + hydrogen bromide, Br | exchange of bromine for amino | 0.6 | 1.3 |
| CC(=O)OCOCOCC(=O)O + chlorine, ClCl → CC(=O)OCOCOC(Cl)C(=O)O + hydrogen chloride, Cl | chlorination of a saturated carbon | -26.3 | -26.2 |
| CC(=O)OCOCOCS(C)=O + methane, C → ethane, CC + CS(=O)COCOCOC=O | exchange of groups with methane | 12.6 | 10.7 |
| CC(C)(C)COCOCC1CC1 + hydrogen, [H][H] → CCCCOCOCC(C)(C)C | opening of the three-membered ring with hydrogen | -35.9 | -28.3 |
| CC(C)(C)COCOCc1cccs1 + methane, C → COCOCC(C)(C)C + 2-methylthiophene, Cc1cccs1 | exchange of groups with methane | 4.9 | 1.2 |
| CC(C)COCOCC(N)=O + water, O → CC(C)COCOCC(=O)O + ammonia, N | hydrolysis of the C(=O)-N bond | 4.5 | 5.3 |
| CC(C)COCOCC=O + hydrogen cyanide, C#N → CC(C)COCOCC(O)C#N | addition of hydrogen cyanide to the carbonyl group | -15.4 | -4.1 |
| CC(C)COCOC[SiH3] + chlorine, ClCl → CC(C)COC(Cl)OC[SiH3] + hydrogen chloride, Cl | chlorination of a saturated carbon | -33.6 | -33.1 |